## Computed reaction thermochemistry (gas phase, 298.15 K, ±3 kJ/mol)

| reaction | heat of reaction (kJ/mol) | ΔG (kJ/mol) |
| --- | --- | --- |
| C=C1COC(C(C)C)C1 + water, O ⇌ CC(C)C1CC(CO)CO1 | -37 | 14 |
| CC(C)C1OCC(CO)C1Cl + hydrogen chloride, Cl ⇌ CC(C)C1CC(CO)CO1 + chlorine, ClCl | 119 | 118 |
| CC(C)C1OCC(F)C1Cl + hydrogen chloride, Cl ⇌ CC(C)C1CC(F)CO1 + chlorine, ClCl | 120 | 116 |
| CC1CC(F)CO1 + propane, CCC ⇌ CC(C)C1CC(F)CO1 + methane, C | -18 | -10 |
| CC(C)C1C=CCO1 + water, O ⇌ CC(C)C1CC(O)CO1 | -43 | 7 |
| CC1CC(O)CO1 + propane, CCC ⇌ CC(C)C1CC(O)CO1 + methane, C | -18 | -8 |